# Effects of one substituent (calculated, gas phase, 298.15 K, ±0.03 eV)

## Bond dissociation enthalpy

substituent: molecule | product | bond dissociation enthalpy (eV)
dimethylamino: CC(=O)Nc1ccc2c(N(C)C)c[nH]c2c1 | CC(=O)Nc1ccc2c(N(C)C)[c][nH]c2c1 + [H] | 4.759
amino: CC(=O)Nc1ccc2c(N)c[nH]c2c1 | CC(=O)Nc1ccc2c(N)[c][nH]c2c1 + [H] | 4.785
hydroxy: CC(=O)Nc1ccc2c(O)c[nH]c2c1 | CC(=O)Nc1ccc2c(O)[c][nH]c2c1 + [H] | 4.838
acetamido: CC(=O)Nc1ccc2c(NC(C)=O)c[nH]c2c1 | CC(=O)Nc1ccc2c(NC(C)=O)[c][nH]c2c1 + [H] | 4.992
carbamoyl: CC(=O)Nc1ccc2c(C(N)=O)c[nH]c2c1 | CC(=O)Nc1ccc2c(C(N)=O)[c][nH]c2c1 + [H] | 5.132
acetyl: CC(=O)Nc1ccc2c(C(C)=O)c[nH]c2c1 | CC(=O)Nc1ccc2c(C(C)=O)[c][nH]c2c1 + [H] | 5.153
ethyl: CCc1c[nH]c2cc(NC(C)=O)ccc12 | CCc1[c][nH]c2cc(NC(C)=O)ccc12 + [H] | 5.162
aminomethyl: CC(=O)Nc1ccc2c(CN)c[nH]c2c1 | CC(=O)Nc1ccc2c(CN)[c][nH]c2c1 + [H] | 5.167
H: CC(=O)Nc1ccc2cc[nH]c2c1 | CC(=O)Nc1ccc2c[c][nH]c2c1 + [H] | 5.169
cyclopropyl: CC(=O)Nc1ccc2c(C3CC3)c[nH]c2c1 | CC(=O)Nc1ccc2c(C3CC3)[c][nH]c2c1 + [H] | 5.170
hydroxymethyl: CC(=O)Nc1ccc2c(CO)c[nH]c2c1 | CC(=O)Nc1ccc2c(CO)[c][nH]c2c1 + [H] | 5.172
vinyl: C=Cc1c[nH]c2cc(NC(C)=O)ccc12 | C=Cc1[c][nH]c2cc(NC(C)=O)ccc12 + [H] | 5.178
formyl: CC(=O)Nc1ccc2c(C=O)c[nH]c2c1 | CC(=O)Nc1ccc2c(C=O)[c][nH]c2c1 + [H] | 5.183
fluoro: CC(=O)Nc1ccc2c(F)c[nH]c2c1 | CC(=O)Nc1ccc2c(F)[c][nH]c2c1 + [H] | 5.188
acetoxy: CC(=O)Nc1ccc2c(OC(C)=O)c[nH]c2c1 | CC(=O)Nc1ccc2c(OC(C)=O)[c][nH]c2c1 + [H] | 5.211
ethynyl: C#Cc1c[nH]c2cc(NC(C)=O)ccc12 | C#Cc1[c][nH]c2cc(NC(C)=O)ccc12 + [H] | 5.212
methoxycarbonyl: COC(=O)c1c[nH]c2cc(NC(C)=O)ccc12 | COC(=O)c1[c][nH]c2cc(NC(C)=O)ccc12 + [H] | 5.215
bromo: CC(=O)Nc1ccc2c(Br)c[nH]c2c1 | CC(=O)Nc1ccc2c(Br)[c][nH]c2c1 + [H] | 5.240
chloro: CC(=O)Nc1ccc2c(Cl)c[nH]c2c1 | CC(=O)Nc1ccc2c(Cl)[c][nH]c2c1 + [H] | 5.242
methylsulfonyl: CC(=O)Nc1ccc2c(S(C)(=O)=O)c[nH]c2c1 | CC(=O)Nc1ccc2c(S(C)(=O)=O)[c][nH]c2c1 + [H] | 5.268

cyclopropyl: O=Cc1cccc(C(=O)CC2CC2)c1 | O=Cc1c[c]cc(C(=O)CC2CC2)c1 + [H] | 4.893
dimethylamino: CN(C)CC(=O)c1cccc(C=O)c1 | CN(C)CC(=O)c1c[c]cc(C=O)c1 + [H] | 4.898
acetyl: CC(=O)CC(=O)c1cccc(C=O)c1 | CC(=O)CC(=O)c1c[c]cc(C=O)c1 + [H] | 4.901
tert-butyl: CC(C)(C)CC(=O)c1cccc(C=O)c1 | CC(C)(C)CC(=O)c1c[c]cc(C=O)c1 + [H] | 4.902
carbamoyl: NC(=O)CC(=O)c1cccc(C=O)c1 | NC(=O)CC(=O)c1c[c]cc(C=O)c1 + [H] | 4.903
isopropyl: CC(C)CC(=O)c1cccc(C=O)c1 | CC(C)CC(=O)c1c[c]cc(C=O)c1 + [H] | 4.904
aminomethyl: NCCC(=O)c1cccc(C=O)c1 | NCCC(=O)c1c[c]cc(C=O)c1 + [H] | 4.904
phenyl: O=Cc1cccc(C(=O)Cc2ccccc2)c1 | O=Cc1c[c]cc(C(=O)Cc2ccccc2)c1 + [H] | 4.904
methyl: CCC(=O)c1cccc(C=O)c1 | CCC(=O)c1c[c]cc(C=O)c1 + [H] | 4.905
formyl: O=CCC(=O)c1cccc(C=O)c1 | O=CCC(=O)c1c[c]cc(C=O)c1 + [H] | 4.905
H: CC(=O)c1cccc(C=O)c1 | CC(=O)c1c[c]cc(C=O)c1 + [H] | 4.906
ethynyl: C#CCC(=O)c1cccc(C=O)c1 | C#CCC(=O)c1c[c]cc(C=O)c1 + [H] | 4.908
fluoro: O=Cc1cccc(C(=O)CF)c1 | O=Cc1c[c]cc(C(=O)CF)c1 + [H] | 4.909
methylsulfonyl: CS(=O)(=O)CC(=O)c1cccc(C=O)c1 | CS(=O)(=O)CC(=O)c1c[c]cc(C=O)c1 + [H] | 4.910
hydroxymethyl: O=Cc1cccc(C(=O)CCO)c1 | O=Cc1c[c]cc(C(=O)CCO)c1 + [H] | 4.910
chloro: O=Cc1cccc(C(=O)CCl)c1 | O=Cc1c[c]cc(C(=O)CCl)c1 + [H] | 4.912
methoxycarbonyl: COC(=O)CC(=O)c1cccc(C=O)c1 | COC(=O)CC(=O)c1c[c]cc(C=O)c1 + [H] | 4.913
bromo: O=Cc1cccc(C(=O)CBr)c1 | O=Cc1c[c]cc(C(=O)CBr)c1 + [H] | 4.915
trifluoromethyl: O=Cc1cccc(C(=O)CC(F)(F)F)c1 | O=Cc1c[c]cc(C(=O)CC(F)(F)F)c1 + [H] | 4.918
nitro: O=Cc1cccc(C(=O)C[N+](=O)[O-])c1 | O=Cc1c[c]cc(C(=O)C[N+](=O)[O-])c1 + [H] | 4.924

## Deprotonation enthalpy

substituent: molecule | product | deprotonation enthalpy (eV)
cyano: CN(C)c1ccc2nc(C#N)[nH]c2c1 | CN(C)c1ccc2nc(C#N)[n-]c2c1 | 14.151
methylsulfonyl: CN(C)c1ccc2nc(S(C)(=O)=O)[nH]c2c1 | CN(C)c1ccc2nc(S(C)(=O)=O)[n-]c2c1 | 14.320
trifluoromethyl: CN(C)c1ccc2nc(C(F)(F)F)[nH]c2c1 | CN(C)c1ccc2nc(C(F)(F)F)[n-]c2c1 | 14.365
bromo: CN(C)c1ccc2nc(Br)[nH]c2c1 | CN(C)c1ccc2nc(Br)[n-]c2c1 | 14.420
chloro: CN(C)c1ccc2nc(Cl)[nH]c2c1 | CN(C)c1ccc2nc(Cl)[n-]c2c1 | 14.442
acetoxy: CC(=O)Oc1nc2ccc(N(C)C)cc2[nH]1 | CC(=O)Oc1nc2ccc(N(C)C)cc2[n-]1 | 14.449
ethynyl: C#Cc1nc2ccc(N(C)C)cc2[nH]1 | C#Cc1nc2ccc(N(C)C)cc2[n-]1 | 14.599
phenyl: CN(C)c1ccc2nc(-c3ccccc3)[nH]c2c1 | CN(C)c1ccc2nc(-c3ccccc3)[n-]c2c1 | 14.616
formyl: CN(C)c1ccc2nc(C=O)[nH]c2c1 | CN(C)c1ccc2nc(C=O)[n-]c2c1 | 14.639
methylthio: CSc1nc2ccc(N(C)C)cc2[nH]1 | CSc1nc2ccc(N(C)C)cc2[n-]1 | 14.661
acetyl: CC(=O)c1nc2ccc(N(C)C)cc2[nH]1 | CC(=O)c1nc2ccc(N(C)C)cc2[n-]1 | 14.705
hydroxy: CN(C)c1ccc2nc(O)[nH]c2c1 | CN(C)c1ccc2nc(O)[n-]c2c1 | 14.706
carbamoyl: CN(C)c1ccc2nc(C(N)=O)[nH]c2c1 | CN(C)c1ccc2nc(C(N)=O)[n-]c2c1 | 14.709
vinyl: C=Cc1nc2ccc(N(C)C)cc2[nH]1 | C=Cc1nc2ccc(N(C)C)cc2[n-]1 | 14.719
amino: CN(C)c1ccc2nc(N)[nH]c2c1 | CN(C)c1ccc2nc(N)[n-]c2c1 | 14.766
tert-butyl: CN(C)c1ccc2nc(C(C)(C)C)[nH]c2c1 | CN(C)c1ccc2nc(C(C)(C)C)[n-]c2c1 | 14.786
aminomethyl: CN(C)c1ccc2nc(CN)[nH]c2c1 | CN(C)c1ccc2nc(CN)[n-]c2c1 | 14.791
cyclopropyl: CN(C)c1ccc2nc(C3CC3)[nH]c2c1 | CN(C)c1ccc2nc(C3CC3)[n-]c2c1 | 14.796
isopropyl: CC(C)c1nc2ccc(N(C)C)cc2[nH]1 | CC(C)c1nc2ccc(N(C)C)cc2[n-]1 | 14.803
methyl: Cc1nc2ccc(N(C)C)cc2[nH]1 | Cc1nc2ccc(N(C)C)cc2[n-]1 | 14.871